**Computed conformers of CC[Si](C)(C)[C@H]1CCC[C@H](CCn2cc(CCO)nn2)C1 (gas phase, atoms numbered as in the SMILES, hydrogens last, from a machine-learned potential, ±0.4 kJ/mol)**

conformer	shape	energy above the lowest (kJ/mol)
1	C1-C2-Si3-C4 179°; C2-Si3-C6-C7 -78°; C9-C10-C11-C12 154°; C10-C11-C12-N13 70°; C11-C12-N13-C14 71°; Si3 on C6 equatorial; C11 on C10 axial; hydrogen bond O18-H···N19 2.05 Å	0.0
2	C1-C2-Si3-C4 -60°; C2-Si3-C6-C7 48°; C9-C10-C11-C12 63°; C10-C11-C12-N13 59°; C11-C12-N13-C14 72°; hydrogen bond O18-H···N19 2.04 Å	10.3
3	C1-C2-Si3-C4 175°; C2-Si3-C6-C7 61°; C9-C10-C11-C12 69°; C10-C11-C12-N13 175°; C11-C12-N13-C14 71°; hydrogen bond O18-H···N19 2.05 Å	20.9
4	C1-C2-Si3-C4 -54°; C2-Si3-C6-C7 -56°; C9-C10-C11-C12 180°; C10-C11-C12-N13 -55°; C11-C12-N13-C14 -71°	22.5
5	C1-C2-Si3-C4 -163°; C2-Si3-C6-C7 -177°; C9-C10-C11-C12 71°; C10-C11-C12-N13 179°; C11-C12-N13-C14 87°; hydrogen bond O18-H···N19 2.05 Å	23.8